## Conformers (calculated, isolated molecules, atoms numbered as in the SMILES, hydrogens last, ±0.1 kcal/mol)

### O=C(CC[C@H]1C[C@H]2CCN[C@H]2O1)c1c[nH]cc1NCc1c[nH]nn1

conformer: shape | ΔE (kcal/mol)
- 1: O1-C2-C3-C4 -61°; C2-C3-C4-C5 -104°; C3-C4-C5-C6 53°; O1-C2-C13-C14 -176°; C16-C17-N18-C19 -58°; hydrogen bond N18-H···O1 2.06 Å; hydrogen bond N22-H···N10 1.93 Å | 0.00
- 2: O1-C2-C3-C4 10°; C2-C3-C4-C5 70°; C3-C4-C5-C6 62°; O1-C2-C13-C14 173°; C16-C17-N18-C19 -22°; hydrogen bond N18-H···O1 2.09 Å | 2.40
- 3: O1-C2-C3-C4 -83°; C2-C3-C4-C5 -68°; C3-C4-C5-C6 -176°; O1-C2-C13-C14 -178°; C16-C17-N18-C19 -74°; hydrogen bond N18-H···O1 2.16 Å | 2.68
- 4: O1-C2-C3-C4 -104°; C2-C3-C4-C5 -150°; C3-C4-C5-C6 -54°; O1-C2-C13-C14 -174°; C16-C17-N18-C19 20°; hydrogen bond N18-H···O1 2.11 Å | 2.73
- 5: O1-C2-C3-C4 84°; C2-C3-C4-C5 178°; C3-C4-C5-C6 -66°; O1-C2-C13-C14 -176°; C16-C17-N18-C19 21°; hydrogen bond N18-H···O1 2.10 Å | 3.59

### O=C(CC[C@H]1C[C@@H]2CCN[C@H]2O1)c1c[nH]cc1NCc1c[nH]nn1

- 1: O1-C2-C3-C4 -12°; C2-C3-C4-C5 -71°; C3-C4-C5-C6 -176°; O1-C2-C13-C14 -174°; C16-C17-N18-C19 23°; hydrogen bond N18-H···O1 2.09 Å | 0.00
- 2: O1-C2-C3-C4 11°; C2-C3-C4-C5 176°; C3-C4-C5-C6 -170°; O1-C2-C13-C14 -6°; C16-C17-N18-C19 -63°; hydrogen bond N22-H···N10 2.08 Å | 0.09
- 3: O1-C2-C3-C4 -85°; C2-C3-C4-C5 -178°; C3-C4-C5-C6 -174°; O1-C2-C13-C14 174°; C16-C17-N18-C19 -20°; hydrogen bond N18-H···O1 2.09 Å | 0.80
- 4: O1-C2-C3-C4 1°; C2-C3-C4-C5 -179°; C3-C4-C5-C6 -58°; O1-C2-C13-C14 -172°; C16-C17-N18-C19 20°; hydrogen bond N18-H···O1 2.10 Å | 1.30
- 5: O1-C2-C3-C4 2°; C2-C3-C4-C5 -178°; C3-C4-C5-C6 74°; O1-C2-C13-C14 -174°; C16-C17-N18-C19 20°; hydrogen bond N18-H···O1 2.10 Å | 1.53